**Bonds broken and formed (computed, gas phase, 298.15 K, bond dissociation enthalpies in kcal/mol, from a machine-learned potential, ±0.6 kcal/mol)**

COCCC(N)c1cccs1 + CCl (chloromethane) -> COC (dimethyl ether) + NC(CCCl)c1cccs1: ΔH 0.5 kcal/mol
  broken: O-C in COCCC(N)c1cccs1 86.0, C-Cl in CCl (chloromethane) 83.6
  formed: O-C in COC (dimethyl ether) 83.5, C-Cl in NC(CCCl)c1cccs1 85.6